Conformers of CC(=O)NCC(=O)NCC(C)(C)C (calculated, gas phase, atoms numbered as in the SMILES, hydrogens last, machine-learned potential, ±0.004 eV):

conformer: shape | energy above the lowest (eV)
- 1: C1-C2-N4-C5 180°; C2-N4-C5-C6 -83°; N4-C5-C6-O7 -104°; C5-C6-N8-C9 -172°; C6-N8-C9-C10 100°; hydrogen bond N8-H···O3 2.06 Å | 0.000
- 2: C1-C2-N4-C5 178°; C2-N4-C5-C6 83°; N4-C5-C6-O7 115°; C5-C6-N8-C9 177°; C6-N8-C9-C10 105°; hydrogen bond N8-H···O3 2.00 Å | 0.029
- 3: C1-C2-N4-C5 -178°; C2-N4-C5-C6 -83°; N4-C5-C6-O7 -118°; C5-C6-N8-C9 -179°; C6-N8-C9-C10 -104°; hydrogen bond N8-H···O3 1.99 Å | 0.030
- 4: C1-C2-N4-C5 -178°; C2-N4-C5-C6 178°; N4-C5-C6-O7 -4°; C5-C6-N8-C9 179°; C6-N8-C9-C10 -102° | 0.072